Relaxed molecules: calculated positions (Å); atoms in no particular order

atom	x (Å)	y (Å)	z (Å)
H1	-0.257	-1.960	-0.350
O2	-0.841	0.552	1.711
C3	-0.908	-0.685	1.224
H4	0.676	-0.300	-1.853
C5	0.085	0.073	-1.014
H6	0.478	2.093	-1.050
F7	1.326	-1.122	0.572
O8	-1.655	-1.518	1.660
H9	1.618	1.212	-0.283
H10	-0.252	1.082	1.124
H11	-0.929	0.260	-1.368
N12	0.622	1.307	-0.433
C13	0.036	-0.996	0.058

Bonds of each atom but hydrogen, with their lengths:
O2: C3 1.331, H10 0.986
C3: O2 1.331, O8 1.201, C13 1.532
C5: H4 1.092, H11 1.090, N12 1.466, C13 1.515
F7: C13 1.394
O8: C3 1.201
N12: C5 1.466, H6 1.010, H9 1.012
C13: H1 1.087, C3 1.532, C5 1.515, F7 1.394

Double bond: C3=O8

C13 [C@@H]: H1, F7, C3 clockwise seen from C5

SMILES: NC[C@@H](F)C(=O)O

Atoms in the order of the SMILES: N12, C5, C13, F7, C3, O8, O2

atom	x (Å)	y (Å)	z (Å)
C1	0.618	0.315	-0.850
C2	1.479	0.308	-3.150
C3	0.479	0.504	-2.284
H4	-2.163	-0.627	1.753
O5	-0.636	1.433	2.228
C6	-0.380	0.486	0.026
H7	-1.365	0.790	-0.316
H8	-0.190	2.194	1.850
H9	1.342	0.456	-4.211
H10	0.812	0.031	1.724
C11	-1.128	-0.836	2.024
N12	-0.395	-3.152	1.056
H13	2.455	-0.013	-2.811
C14	-0.735	-2.136	1.487
H15	-0.494	0.820	-2.644
C16	-0.229	0.283	1.497
H17	-1.063	-0.861	3.111
H18	1.593	0.005	-0.489

Bonds of each atom but hydrogen, with their lengths:
C1: C3 1.453, C6 1.339, H18 1.085
C2: C3 1.337, H9 1.080, H13 1.082
C3: C1 1.453, C2 1.337, H15 1.085
O5: H8 0.960, C16 1.422
C6: C1 1.339, H7 1.086, C16 1.493
C11: H4 1.090, C14 1.460, C16 1.529, H17 1.089
N12: C14 1.155
C14: C11 1.460, N12 1.155
C16: O5 1.422, C6 1.493, H10 1.095, C11 1.529

Double bonds: C1=C6, C2=C3
Triple bond: N12#C14

C16 [C@@H]: H10, O5, C11 clockwise seen from C6
C1=C6 E: C3 and C16 on opposite sides

SMILES: C=C/C=C/[C@@H](O)CC#N

Atoms in the order of the SMILES: C2, C3, C1, C6, C16, O5, C11, C14, N12

atom	x (Å)	y (Å)	z (Å)
H1	-2.229	-1.387	-0.151
H2	-1.798	3.307	-1.809
C3	1.931	-1.832	0.128
H4	1.438	-0.069	2.081
H5	-1.936	-2.643	1.077
H6	-3.171	2.197	-1.772
O7	-0.611	-1.131	1.122
C8	0.864	0.584	1.432
C9	-0.669	0.608	-0.515
H10	-0.901	-2.549	-0.369
O11	2.955	1.178	0.634
H12	2.370	-2.414	-0.676
H13	-1.967	2.069	-3.057
H14	2.722	-1.306	0.661
H15	1.395	-2.493	0.806
N16	1.811	1.560	0.831
C17	0.158	-0.248	0.347
O18	1.042	-0.915	-0.505
O19	1.380	2.671	0.568
C20	-1.332	1.359	-1.182
H21	0.123	1.149	1.986
C22	-2.110	2.281	-2.000
C23	-1.468	-1.974	0.362

Bonds of each atom but hydrogen, with their lengths:
C3: H12 1.085, H14 1.089, H15 1.088, O18 1.425
O7: C17 1.404, C23 1.422
C8: H4 1.085, N16 1.487, C17 1.539, H21 1.084
C9: C17 1.470, C20 1.204
O11: N16 1.222
N16: C8 1.487, O11 1.222, O19 1.220
C17: O7 1.404, C8 1.539, C9 1.470, O18 1.397
O18: C3 1.425, C17 1.397
O19: N16 1.220
C20: C9 1.204, C22 1.458
C22: H2 1.089, H6 1.088, H13 1.087, C20 1.458
C23: H1 1.089, H5 1.085, O7 1.422, H10 1.089

Double bond: O11=N16
Triple bond: C9#C20

SMILES: CC#CC(C[N+](=O)[O-])(OC)OC

Atoms in the order of the SMILES: C22, C20, C9, C17, C8, N16, O11, O19, O7, C23, O18, C3

atom	x (Å)	y (Å)	z (Å)
H1	-2.029	-0.781	-2.197
H2	2.514	1.751	-1.445
H3	3.549	-0.896	0.585
H4	3.283	0.159	-1.518
C5	1.979	0.446	0.168
H6	-0.277	1.532	2.589
C7	-0.654	0.874	0.485
H8	1.576	0.356	-1.938
C9	0.812	1.228	0.660
H10	-3.247	0.258	0.472
H11	0.985	2.297	0.583
H12	-2.213	0.911	-1.728
C13	-0.010	0.800	1.841
H14	-1.272	1.754	0.345
H15	0.190	-0.188	2.230
H16	2.416	-0.513	1.997
H17	0.500	-1.481	-0.759
H18	-2.436	-0.909	1.520
H19	-3.127	-1.434	-0.021
C20	-2.601	-0.621	0.482
H21	-0.986	-2.418	-0.613
C22	-1.270	-0.329	-0.217
C23	-0.415	-1.592	-0.184
C24	2.686	-0.363	0.961
H25	-0.629	0.295	-2.199
C26	-1.550	0.047	-1.672
H27	-0.141	-1.873	0.833
C28	2.366	0.685	-1.261

Bonds of each atom but hydrogen, with their lengths:
C5: C9 1.488, C24 1.335, C28 1.500
C7: C9 1.518, C13 1.503, H14 1.084, C22 1.523
C9: C5 1.488, C7 1.518, H11 1.086, C13 1.501
C13: H6 1.080, C7 1.503, C9 1.501, H15 1.080
C20: H10 1.091, H18 1.090, H19 1.091, C22 1.531
C22: C7 1.523, C20 1.531, C23 1.526, C26 1.529
C23: H17 1.086, H21 1.092, C22 1.526, H27 1.090
C24: H3 1.082, C5 1.335, H16 1.081
C26: H1 1.091, H12 1.091, C22 1.529, H25 1.090
C28: H2 1.092, H4 1.088, C5 1.500, H8 1.091

Double bond: C5=C24

SMILES: C=C(C)[C@@H]1C[C@@H]1C(C)(C)C

Atoms in the order of the SMILES: C24, C5, C28, C9, C13, C7, C22, C23, C26, C20

atom	x (Å)	y (Å)	z (Å)
H1	-2.269	0.566	-1.788
N2	1.498	-0.059	0.618
H3	-2.702	-1.533	0.368
C4	-0.731	0.306	-0.317
H5	3.110	0.300	-0.721
H6	-1.559	-1.043	-1.756
H7	0.551	-1.298	-0.744
C8	2.798	-0.393	0.070
H9	2.320	1.316	1.932
H10	1.456	2.060	0.569
H11	-3.343	0.122	0.427
H12	0.555	1.294	1.890
H13	-0.877	1.241	0.211
F14	-4.098	-1.070	-1.003
C15	1.454	1.223	1.281
C16	-1.880	-0.211	-1.129
C17	-3.008	-0.678	-0.234
C18	0.419	-0.374	-0.190
H19	3.543	-0.372	0.863
H20	2.767	-1.398	-0.346

Bonds of each atom but hydrogen, with their lengths:
N2: C8 1.450, C15 1.444, C18 1.384
C4: H13 1.084, C16 1.499, C18 1.342
C8: N2 1.450, H5 1.097, H19 1.088, H20 1.088
F14: C17 1.390
C15: N2 1.444, H9 1.087, H10 1.099, H12 1.088
C16: H1 1.091, C4 1.499, H6 1.090, C17 1.514
C17: H3 1.090, H11 1.090, F14 1.390, C16 1.514
C18: N2 1.384, C4 1.342, H7 1.085

Double bond: C4=C18

C18=C4 E: N2 and C16 on opposite sides

SMILES: CN(C)/C=C/CCF

Atoms in the order of the SMILES: C8, N2, C15, C18, C4, C16, C17, F14

atom	x (Å)	y (Å)	z (Å)
H1	-0.134	-2.643	-0.239
C2	-0.596	0.689	-0.690
H3	0.982	2.058	2.153
C4	-0.747	-1.746	-0.181
H5	-0.947	2.416	0.609
C6	1.279	-0.763	-1.141
C7	-0.454	1.449	0.603
O8	1.976	0.145	-1.553
O9	-0.624	0.702	1.810
N10	0.020	-0.618	-0.667
H11	1.620	-1.809	-1.116
H12	-1.656	0.563	-0.920
H13	1.426	0.518	1.253
H14	-1.046	-1.583	0.852
H15	-0.131	1.269	-1.487
H16	-1.638	-1.895	-0.793
C17	0.670	1.249	1.507

Bonds of each atom but hydrogen, with their lengths:
C2: C7 1.507, N10 1.445, H12 1.092, H15 1.090
C4: H1 1.088, N10 1.448, H14 1.088, H16 1.091
C6: O8 1.217, N10 1.353, H11 1.100
C7: C2 1.507, H5 1.085, O9 1.430, C17 1.456
O8: C6 1.217
O9: C7 1.430, C17 1.437
N10: C2 1.445, C4 1.448, C6 1.353
C17: H3 1.081, C7 1.456, O9 1.437, H13 1.082

Double bond: C6=O8

SMILES: CN(C=O)C[C@@H]1CO1

Atoms in the order of the SMILES: C4, N10, C6, O8, C2, C7, C17, O9

atom	x (Å)	y (Å)	z (Å)
H1	-2.415	-3.563	0.001
H2	-1.249	-3.142	2.433
C3	2.279	0.431	0.380
H4	-0.012	1.032	-2.654
H5	-3.316	1.054	-0.194
C6	-1.217	1.696	-0.355
N7	4.045	-0.352	-1.091
C8	-2.106	-0.485	0.724
H9	2.925	0.270	1.234
C10	1.900	0.346	-1.989
H11	-1.533	2.395	-1.123
C12	1.004	0.951	0.566
N13	-1.705	1.942	1.004
C14	2.740	0.117	-0.897
C15	-2.170	-2.661	0.528
H16	4.161	-0.897	-1.929
H17	4.425	-0.834	-0.293
H18	-2.303	2.757	1.024
H19	2.246	0.119	-2.989
H20	0.654	1.194	1.558
C21	0.161	1.172	-0.518
C22	-1.596	-2.409	1.729
C23	0.629	0.866	-1.796
O24	-2.489	-1.498	-0.104
C25	-1.554	-0.982	1.858
H26	-1.172	-0.397	2.673
C27	-2.332	0.875	0.224

Bonds of each atom but hydrogen, with their lengths:
C3: H9 1.083, C12 1.389, C14 1.394
C6: H11 1.085, N13 1.465, C21 1.483, C27 1.501
N7: C14 1.400, H16 1.006, H17 1.007
C8: O24 1.363, C25 1.356, C27 1.467
C10: C14 1.397, H19 1.082, C23 1.387
C12: C3 1.389, H20 1.080, C21 1.391
N13: C6 1.465, H18 1.011, C27 1.463
C14: C3 1.394, N7 1.400, C10 1.397
C15: H1 1.073, C22 1.355, O24 1.362
C21: C6 1.483, C12 1.391, C23 1.395
C22: H2 1.074, C15 1.355, C25 1.433
C23: H4 1.084, C10 1.387, C21 1.395
O24: C8 1.363, C15 1.362
C25: C8 1.356, C22 1.433, H26 1.073
C27: H5 1.084, C6 1.501, C8 1.467, N13 1.463

Aromatic bonds: C3:C12, C3:C14, C8:O24, C8:C25, C10:C14, C10:C23, C12:C21, C15:C22, C15:O24, C21:C23, C22:C25

SMILES: Nc1ccc([C@@H]2N[C@@H]2c2ccco2)cc1

Atoms in the order of the SMILES: N7, C14, C3, C12, C21, C6, N13, C27, C8, C25, C22, C15, O24, C23, C10

atom	x (Å)	y (Å)	z (Å)
H1	-0.658	1.321	-1.744
H2	-3.362	-0.358	-2.380
C3	1.749	1.434	1.485
O4	3.253	1.278	3.723
H5	2.427	2.240	1.710
N6	-1.531	-0.531	-1.440
C7	0.950	1.440	0.349
H8	-0.660	-1.514	0.750
C9	-0.749	0.420	-1.127
H10	0.769	-1.536	2.811
C11	0.802	-0.719	2.109
O12	2.370	-0.611	4.311
O13	-2.181	-1.535	-4.743
H14	1.001	2.274	-0.337
H15	-2.075	0.526	-3.223
H16	-1.933	-2.536	-3.011
C17	1.656	0.352	2.344
N18	2.491	0.338	3.552
C19	0.084	0.379	0.084
C20	-2.302	-0.378	-2.652
C21	0.016	-0.700	0.970
C22	-2.117	-1.587	-3.542

Bonds of each atom but hydrogen, with their lengths:
C3: H5 1.077, C7 1.389, C17 1.385
O4: N18 1.222
N6: C9 1.270, C20 1.445
C7: C3 1.389, H14 1.081, C19 1.395
C9: H1 1.096, N6 1.270, C19 1.470
C11: H10 1.078, C17 1.390, C21 1.384
O12: N18 1.221
O13: C22 1.204
C17: C3 1.385, C11 1.390, N18 1.469
N18: O4 1.222, O12 1.221, C17 1.469
C19: C7 1.395, C9 1.470, C21 1.398
C20: H2 1.095, N6 1.445, H15 1.093, C22 1.513
C21: H8 1.081, C11 1.384, C19 1.398
C22: O13 1.204, H16 1.103, C20 1.513

Double bonds: O4=N18, N6=C9, O13=C22
Aromatic bonds: C3:C7, C3:C17, C7:C19, C11:C17, C11:C21, C19:C21

N6=C9 E: C20 and C19 on opposite sides

SMILES: O=CC/N=C/c1ccc([N+](=O)[O-])cc1

Atoms in the order of the SMILES: O13, C22, C20, N6, C9, C19, C7, C3, C17, N18, O4, O12, C11, C21